## Deprotonation enthalpies of CC(=O)CC(=O)OC(C)=O, calculated (isolated molecules, 298.15 K, machine-learned potential, ±0.02 eV)

| ion formed | atom | deprotonation enthalpy (eV) |
| --- | --- | --- |
| CC(=O)[CH-]C(=O)OC(C)=O | C | 14.326 |
| [CH2-]C(=O)OC(=O)CC(C)=O | C | 15.129 |